Conformers, computed (gas phase, atoms numbered as in the SMILES, hydrogens last, machine-learned potential, ±0.004 eV):

C1CC[C@]23CCN[C@H]2SN[C@H]3C1

conformer: shape | energy above the lowest (eV)
1: C5 on C4 axial; C8 on C4 equatorial; N10 on C11 equatorial | 0.000
2: C5 on C4 axial; C8 on C4 equatorial; N10 on C11 equatorial | 0.118
3: differs in other angles | 0.215

C1CC[C@]23CCN[C@H]2SN[C@@H]3C1

1: C5 on C4 axial; C8 on C4 equatorial; N10 on C11 axial | 0.000
2: C5 on C4 axial; C8 on C4 equatorial; N10 on C11 axial | 0.069
3: C5 on C4 equatorial; C8 on C4 axial; N10 on C11 equatorial | 0.105
4: differs in other angles | 0.168
5: C5 on C4 equatorial; C8 on C4 axial; N10 on C11 equatorial | 0.220

C1CC[C@]23CCN[C@@H]2SN[C@H]3C1

1: C5 on C4 axial; C8 on C4 equatorial; N10 on C11 equatorial | 0.000
2: differs in other angles | 0.027
3: differs in other angles | 0.126
4: differs in other angles | 0.142

C1CC[C@]23CCN[C@@H]2SN[C@@H]3C1

1: C5 on C4 axial; C8 on C4 equatorial; N10 on C11 axial | 0.000
2: C5 on C4 axial; C8 on C4 equatorial; N10 on C11 axial | 0.019
3: differs in other angles | 0.167
4: differs in other angles | 0.190
5: differs in other angles | 0.306

C1CC[C@]23CCNC[C@H]2CC[C@@H]3NC1

1: C3 on C4 axial; C12 on C4 equatorial; C10 on C9 axial | 0.000
2: C3 on C4 equatorial; C12 on C4 axial; C10 on C9 equatorial | 0.176
3: differs in other angles | 0.218
4: differs in other angles | 0.244
5: C3 on C4 axial; C12 on C4 equatorial; C10 on C9 axial | 0.300

C1CC[C@]23CCNC[C@H]2CCC[C@H]3C1

1: differs in other angles | 0.000
2: differs in other angles | 0.106
3: differs in other angles | 0.241